Proton affinities, computed (gas phase, 298.15 K, ±0.6 kcal/mol):

CC(C)C1(NN)CC1C(C)(C)C

ion formed	atom	proton affinity (kcal/mol)
CC(C)C1([NH2+]N)CC1C(C)(C)C	N	224.5
CC(C)C1(N[NH3+])CC1C(C)(C)C	N	219.5

CC(C)C1(O)C(C(F)(F)F)C1(C)S

ion formed	atom	proton affinity (kcal/mol)
CC(C)C1(O)C(C(F)(F)F)C1(C)[SH2+]	S	191.2
CC(C)C1([OH2+])C(C(F)(F)F)C1(C)S	O	189.6

CC(C)C1(P(C)C)SC(OC(F)(F)F)CCC1C#N

ion formed	atom	proton affinity (kcal/mol)
CC(C)C1([PH+](C)C)SC(OC(F)(F)F)CCC1C#N	P	227.3
CC(C)C1(P(C)C)[SH+]C(OC(F)(F)F)CCC1C#N	S	198.2
CC(C)C1(P(C)C)SC(OC(F)(F)F)CCC1C#[NH+]	N	195.9

CC(C)C1(S(N)(=O)=O)CCCC(N)C1

ion formed	atom	proton affinity (kcal/mol)
CC(C)C1(S(N)(=O)=O)CCCC([NH3+])C1	N	231.8

CC(C)C12CCCC1(N(CN)c1cccc(Br)c1)CCOC2

ion formed	atom	proton affinity (kcal/mol)
CC(C)C12CCCC1([NH+](CN)c1cccc(Br)c1)CCOC2	N	236.1
CC(C)C12CCCC1(N(C[NH3+])c1cccc(Br)c1)CCOC2	N	227.4